Relaxed molecules, calculated positions (Å). Atoms in no particular order

atom,x (Å),y (Å),z (Å)
C1,2.666,-1.585,1.705
H2,-0.240,-1.032,-1.077
C3,-0.735,-1.049,-0.103
C4,-0.544,1.790,-1.252
F5,-1.792,3.093,-2.772
H6,-2.695,-0.291,0.457
C7,1.424,-1.872,0.910
H8,-0.736,-2.959,0.004
C9,-1.707,1.263,-0.529
C10,0.326,-0.833,0.974
H11,0.771,0.158,0.883
H12,0.153,3.454,-2.472
H13,-0.138,-0.896,1.963
C14,-1.783,0.016,-0.042
H15,-2.551,1.930,-0.424
F16,-1.025,4.075,-0.978
O17,0.538,1.246,-1.350
H18,3.186,-0.739,1.253
O19,1.308,-2.883,0.247
H20,3.315,-2.454,1.709
O21,-1.412,-2.279,0.092
H22,2.407,-1.298,2.724
C23,-0.736,3.149,-1.926

SMILES: CC(=O)C[C@@H](O)/C=C\C(=O)C(F)F


atom,x (Å),y (Å),z (Å)
Br1,-2.600,3.268,0.217
C2,2.190,-0.314,1.043
H3,-0.924,1.536,0.814
H4,-1.456,1.464,-1.809
H5,-2.817,0.439,-2.306
H6,3.469,0.866,2.307
H7,-2.416,-1.800,-1.117
H8,3.091,-0.735,2.948
H9,-0.626,-0.586,-2.854
H10,4.241,-0.560,1.627
C11,1.232,-1.316,1.165
H12,1.282,-2.000,2.003
C13,-1.025,-0.665,-1.841
O14,-3.212,-0.431,0.168
C15,-2.490,0.474,-0.202
C16,0.126,-0.594,-0.857
C17,3.307,-0.177,2.039
H18,-2.434,1.318,1.767
C19,-2.011,1.507,0.787
H20,-0.515,-2.252,0.331
C21,2.104,0.547,-0.053
C22,0.212,-1.459,0.227
C23,1.089,0.409,-0.989
H24,1.046,1.088,-1.833
O25,-1.724,-1.886,-1.784
H26,2.840,1.331,-0.175
C27,-1.977,0.528,-1.619

SMILES: Cc1ccc([C@@H](O)CC(=O)CBr)cc1